Computed isomers (gas phase, 298.15 K):

C8H15BrSSi (±0.2 kcal/mol)

isomer: enthalpy above the lowest of these (kcal/mol)
C=C[C@@H](Br)S/C=C/[Si](C)(C)C: 0.0
C=C[C@@H](Br)S/C=C\[Si](C)(C)C: 1.1

C15H20F3N3O2 (±1 kcal/mol)

CC(=O)N/C=C/c1cnc(OC2(C(F)(F)F)CCCCCC2)[nH]1: 0.0
FC(F)(F)OC1(OCc2nnc3c(n2)CCCC3)CCCCC1: 15.6
O=C(Nc1ccno1)[C@@H]1CCC[C@@H]2C[C@H](C(F)(F)F)NC[C@H]2C1: 19.9
C[C@@H](/N=C(/O)c1cnccn1)O[C@H]1CC[C@H](F)C[C@H](C(F)F)C1: 21.7
FC(F)(F)[C@@]1(Oc2cccnc2)NCC[C@@H]2NCCCOC[C@H]21: 36.3

C13H24OSi (±0.2 kcal/mol)

C=C[C@@H](CC(C)=O)C[C@@H](C=C)[Si](C)(C)C: 0.0
C=C[C@@H](CC(C)=O)C[C@H](C=C)[Si](C)(C)C: 0.1

C15H16N2O3 (±0.9 kcal/mol)

COC(=O)[C@@H](c1cccnc1)c1ccnc(CCO)c1: 0.0
Nc1ccccc1N(O)CCc1cccc(C(=O)O)c1: 12.1
CO[C@@]1(C(=O)c2ccc3cc(C)cnc3c2)CNCO1: 12.1
C#CO/N=C/[C@@H]1CCCC[C@H]1C(=O)Oc1cccnc1: 87.7

C12H7N7OS (±0.3 kcal/mol)

Cc1nc(/N=C/c2nc3nnccc3o2)nc2scnc12: 0.0
Cc1nc(/N=C\c2nc3nnccc3o2)nc2scnc12: 3.1

C9H5BrFN (±0.5 kcal/mol)

Fc1ccc2ccc(Br)cc2n1: 0.0
Fc1ccc2ccc(Br)nc2c1: 4.3

C13H20N2O3 (±0.3 kcal/mol)

O=C([C@@H]1C[C@@H]2CCC[C@@H]2CCN1)[C@@H]1CN1C(=O)O: 0.0
O=C([C@@H]1C[C@@H]2CCC[C@H]2CCN1)[C@H]1CN1C(=O)O: 0.2
O=C([C@@H]1C[C@@H]2CCC[C@H]2CCN1)[C@@H]1CN1C(=O)O: 0.3
O=C([C@@H]1C[C@@H]2CCC[C@@H]2CCN1)[C@H]1CN1C(=O)O: 2.1

C13H13F3O2 (±0.3 kcal/mol)

COCCC(=O)/C=C/c1ccc(C(F)(F)F)cc1: 0.0
COCCC(=O)/C=C\c1ccc(C(F)(F)F)cc1: 4.5